**Geometry (computed, gas phase, Å, at the energy minimum)**

21
C4H9NO5S2
S 0.784 0.621 1.865
H -0.285 0.636 -2.111
N -0.387 1.051 0.812
H 1.358 -1.499 0.988
H -0.036 1.636 0.068
H 3.019 -0.822 -0.799
C -1.241 0.123 -2.192
H 2.735 -0.628 1.689
H -1.781 -0.334 1.473
S -1.492 -0.890 -0.769
O -2.783 -1.502 -0.858
O 0.140 -0.092 2.918
C 2.287 -0.137 -0.343
H -2.430 0.923 0.403
C -1.573 0.279 0.596
C 1.859 -0.534 1.045
H -2.073 0.814 -2.292
H -1.222 -0.565 -3.034
O 1.882 0.823 -0.953
O 1.553 1.795 2.094
O -0.315 -1.698 -0.598

Structure: CS(=O)(=O)CNS(=O)(=O)CC=O

24
C4H12N2O4S2
C -0.547 -2.834 -2.015
H 0.571 -1.927 0.531
C -0.095 1.277 2.012
H -0.484 -3.258 -3.014
O -2.367 0.772 0.884
H 0.138 3.373 -0.556
O 2.048 -2.769 -1.716
O 0.917 -0.821 -2.772
H -0.475 1.335 3.032
H -0.263 0.604 -0.742
H 1.445 2.595 0.005
N -0.428 -0.260 -0.227
H 0.906 0.842 2.046
S -1.154 0.096 1.201
H 0.417 3.346 1.985
H 1.676 -0.637 -0.022
S 0.924 -1.886 -1.810
N 0.433 2.572 -0.016
H -0.569 -3.620 -1.266
H -1.150 2.972 1.272
O -1.144 -1.103 1.977
H -1.404 -2.173 -1.928
C 0.719 -1.137 -0.201
C -0.116 2.642 1.341

Structure: CS(=O)(=O)CNS(=O)(=O)CCN

32
C10H15NO4S2
O 2.235 0.420 -1.879
O 0.140 1.084 -3.066
C -0.932 3.858 -0.265
H -1.535 4.003 -1.157
H 2.152 -2.196 -1.433
C -1.221 1.096 -0.472
S -1.549 2.469 0.626
H -1.757 -2.069 2.450
N 0.202 0.934 -0.621
O -2.973 2.573 0.745
H 2.241 -0.633 2.968
C -0.470 -2.235 0.743
C 1.776 -1.436 1.034
H -0.740 -1.369 -2.046
H 0.778 -3.294 -1.491
C 0.205 -1.299 2.858
O -0.735 2.276 1.791
S 0.818 0.375 -2.028
C -0.767 -1.887 2.055
C 0.800 -1.999 0.212
H 0.555 -1.570 -3.228
H -1.721 0.246 -0.001
H 2.762 -1.245 0.630
C 1.084 -2.277 -1.240
C 0.342 -1.334 -2.186
H -1.232 -2.690 0.122
H -0.031 -1.009 3.871
H -1.674 1.317 -1.437
C 1.480 -1.084 2.348
H 0.687 0.590 0.200
H -1.029 4.708 0.407
H 0.110 3.680 -0.512

Structure: CS(=O)(=O)CNS(=O)(=O)CCc1ccccc1

19
C3H8FNO4S2
S -0.138 -2.217 0.232
H 0.782 -2.573 2.308
S 0.559 1.527 -0.105
H 1.073 -0.236 -1.385
O 1.033 -2.584 -0.515
O -0.153 1.464 1.130
H -0.088 3.737 -0.556
C -0.789 -0.747 -0.565
H 0.289 2.821 -2.061
C 0.369 -1.686 1.833
N 0.259 0.166 -0.939
H 1.128 -0.915 1.740
O 1.958 1.781 -0.173
F -1.535 2.513 -1.253
H -1.499 -0.262 0.098
O -1.234 -3.128 0.367
H -1.309 -1.137 -1.441
H -0.496 -1.322 2.378
C -0.208 2.798 -1.094

Structure: CS(=O)(=O)CNS(=O)(=O)CF

23
C4H11NO5S2
O 1.096 1.633 -0.596
H 1.799 -2.037 3.071
H -1.422 2.389 -1.645
O -1.812 -1.749 -0.153
H 1.595 -1.222 0.763
O 1.508 0.991 -2.956
H 0.126 0.660 1.091
H 0.503 -1.095 -1.591
O -2.128 0.721 -0.170
H -0.917 -0.522 -2.493
C -0.272 -0.331 -1.637
N -0.277 -0.273 1.097
O -0.052 -1.515 3.674
H -1.019 2.037 -3.364
H 0.221 -2.287 1.161
H 1.513 -0.295 3.071
C 1.062 -1.268 2.848
C -0.639 2.353 -2.397
H -0.767 -0.950 3.368
S 0.597 1.215 -1.877
S -1.284 -0.428 -0.162
C 0.698 -1.334 1.378
H -0.128 3.309 -2.482

Structure: CS(=O)(=O)CS(=O)(=O)NCCO

32
C10H15NO4S2
O -0.028 0.883 1.459
H 0.159 0.882 4.270
H -4.295 1.643 -0.553
S 1.178 1.054 2.219
H -0.518 1.834 -2.559
C -1.304 1.250 -2.096
H 2.103 -1.194 -1.917
H 1.450 0.378 -1.412
O 3.117 -2.080 0.230
C -3.429 1.146 -0.969
H 3.286 -0.057 2.121
H -2.123 -1.954 -1.385
H 0.684 -0.727 3.668
N 0.833 -1.308 -0.282
H -2.494 2.966 -1.620
H -0.129 -1.875 -2.717
H 2.789 0.678 0.583
O 1.324 -2.186 1.955
H 1.881 0.421 4.366
C 0.063 -0.817 -2.541
H -0.012 -0.918 0.126
C 0.960 0.314 3.800
C -2.417 1.890 -1.568
C -2.204 -0.875 -1.436
H 0.377 -0.370 -3.485
C -1.183 -0.140 -2.035
O 1.731 2.362 2.394
C -3.322 -0.237 -0.906
H -4.105 -0.821 -0.443
S 1.956 -1.539 0.852
C 1.216 -0.683 -1.551
C 2.455 0.082 1.431

Structure: CS(=O)(=O)CS(=O)(=O)NCCc1ccccc1